## Geometry and vibrations, computed (gas phase, Å, at the energy minimum)

### C[C@]1(C[C@@H](Cn2ccnn2)S(N)(=O)=O)CS1, C8H14N4O2S2

Frequencies (harmonic, cm-1): 34, 59, 74, 92, 108, 130, 136, 168, 216, 220, 252, 269, 288, 310, 348, 349, 390, 412, 421, 446, 527, 538, 584, 590, 648, 654, 680, 702, 717, 795, 814, 860, 872, 889, 909, 933, 943, 960, 967, 1016, 1032, 1050, 1072, 1085, 1098, 1107, 1120, 1146, 1178, 1190, 1228, 1250, 1281, 1287, 1311, 1327, 1358, 1376, 1393, 1405, 1410, 1423, 1477, 1478, 1486, 1496, 1508, 1512, 1529, 1575, 3030, 3034, 3080, 3093, 3104, 3110, 3127, 3135, 3150, 3222, 3268, 3289, 3464, 3626
Zero-point energy: 623.5 kJ/mol
Entropy at 298.15 K (vibrations below 60 cm^-1 counted as 60): 527.7 J/(mol K)
Rotational constants (GHz): 0.584, 0.383, 0.267

30
C8H14N4O2S2
H 0.994 0.762 -0.726
H -1.403 0.619 1.170
C 1.346 -2.009 -0.958
S -0.973 0.271 -2.820
N 0.172 -0.744 3.192
C -0.653 -1.208 0.384
C 0.074 1.175 -0.312
H 1.086 -1.497 -1.867
H -1.179 -1.736 1.175
H -2.833 1.301 -0.437
C -2.250 2.027 -1.001
S 0.661 0.449 2.190
H -2.096 2.905 -0.371
H 0.745 2.048 -2.749
H -0.892 2.702 -3.243
N 0.567 -1.950 0.142
H -2.831 2.314 -1.875
C 2.388 -2.822 -0.589
C -0.447 0.254 0.792
C -0.915 1.462 -1.422
O 1.985 0.221 1.707
H -1.257 -1.238 -0.521
N 2.201 -3.214 0.697
O 0.329 1.683 2.831
H 0.181 -0.428 4.151
N 1.098 -2.683 1.138
C -0.332 1.963 -2.686
H 0.666 -1.615 3.021
H 0.332 2.135 0.144
H 3.238 -3.147 -1.159

### C[C@]1(C/C(F)=N/O)CCOC1, C7H12FNO2

Frequencies (harmonic, cm-1): 26, 62, 98, 127, 173, 227, 274, 280, 306, 307, 366, 396, 413, 454, 586, 618, 690, 756, 781, 848, 897, 908, 924, 949, 951, 1005, 1008, 1036, 1054, 1115, 1150, 1197, 1207, 1230, 1256, 1270, 1294, 1324, 1332, 1366, 1375, 1405, 1422, 1428, 1479, 1497, 1504, 1508, 1523, 1542, 1747, 2993, 3035, 3045, 3053, 3059, 3087, 3090, 3107, 3120, 3123, 3125, 3845
Zero-point energy: 504.7 kJ/mol
Entropy at 298.15 K (vibrations below 60 cm^-1 counted as 60): 435.7 J/(mol K)
Rotational constants (GHz): 1.951, 0.711, 0.609

23
C7H12FNO2
O -2.081 0.889 -1.027
H 3.823 -1.280 -1.905
H -0.532 0.801 2.545
C -0.510 0.078 0.516
H -0.634 -2.042 0.120
H -0.632 -0.959 2.414
C -0.122 -1.173 -0.297
H -2.610 -0.555 0.309
C -1.994 0.343 0.278
H -1.121 2.691 -1.367
C -0.171 -0.065 1.990
C 0.073 1.344 -0.123
H 0.904 -0.143 2.147
H 0.046 2.154 0.607
H -2.367 1.054 1.025
F 1.822 -2.052 0.777
H -0.481 1.291 -2.240
C 1.333 -1.466 -0.320
O 3.407 -1.534 -1.079
H 1.103 1.217 -0.453
H -0.452 -1.047 -1.327
N 2.075 -1.176 -1.306
C -0.882 1.631 -1.285

### C[C@]1(CC(N)=O)C[C@@H]2N[C@@H]2O1, C7H12N2O2

Frequencies (harmonic, cm-1): 36, 87, 107, 200, 233, 259, 309, 348, 391, 403, 429, 467, 516, 552, 602, 648, 688, 758, 781, 800, 859, 890, 895, 906, 952, 976, 988, 1009, 1030, 1088, 1105, 1127, 1150, 1164, 1207, 1217, 1249, 1260, 1283, 1340, 1354, 1372, 1398, 1409, 1442, 1472, 1492, 1501, 1513, 1627, 1761, 3042, 3060, 3064, 3115, 3119, 3131, 3154, 3194, 3210, 3516, 3576, 3714
Zero-point energy: 511.7 kJ/mol
Entropy at 298.15 K (vibrations below 60 cm^-1 counted as 60): 413.7 J/(mol K)
Rotational constants (GHz): 1.941, 0.871, 0.788

23
C7H12N2O2
H -0.654 2.345 2.535
C 0.622 0.466 -1.082
H 0.050 -2.204 -1.415
H 3.159 -1.514 -0.195
N -0.964 1.518 2.058
N 2.178 -1.344 -0.386
H -0.580 0.627 2.320
C -1.687 0.382 0.039
O -1.603 2.767 0.282
H 0.634 0.238 -2.146
C -1.413 1.673 0.784
H 2.077 -0.673 1.719
H -2.319 -0.269 0.646
O 0.196 -0.849 0.883
H -1.513 -2.247 -0.580
C -0.434 -0.402 -0.352
H 2.752 0.810 -0.416
C 1.919 0.123 -0.402
C -0.833 -1.625 -1.161
C 1.569 -0.684 0.768
H -2.230 0.650 -0.864
H 0.412 1.528 -0.957
H -1.338 -1.316 -2.077